Computed positions (Å), a relaxed molecule. Atoms in the order of the SMILES, hydrogens last

**Nc1ccc([C@@H]2NC(=O)[C@@H]2C=O)cc1**

24
Nc1ccc([C@@H]2NC(=O)[C@@H]2C=O)cc1
N 1.054 1.615 -3.581
C 0.680 1.212 -2.301
C 1.541 0.446 -1.515
C 1.191 0.097 -0.217
C -0.022 0.503 0.331
C -0.450 0.105 1.714
N 0.603 -0.394 2.599
C -0.007 -1.582 2.892
O 0.269 -2.485 3.631
C -1.171 -1.275 1.919
C -1.244 -2.177 0.722
O -2.255 -2.743 0.384
C -0.876 1.276 -0.454
C -0.537 1.626 -1.752
H 0.286 1.831 -4.193
H 1.726 1.016 -4.029
H 2.494 0.128 -1.920
H 1.872 -0.500 0.374
H -1.037 0.906 2.167
H 1.365 0.078 3.057
H -2.141 -1.219 2.405
H -0.307 -2.305 0.158
H -1.823 1.611 -0.048
H -1.212 2.230 -2.343